Calculated positions (Å), relaxed molecules. Atoms in the order of the SMILES, hydrogens last

atom  x (Å)   y (Å)   z (Å)
C1    4.129   -0.396  -0.839
C2    2.946   -0.415  -1.454
C3    1.649   -0.658  -0.747
C4    0.764   0.610   -0.674
N5    1.483   1.623   0.084
C6    0.486   1.058   -2.062
N7    0.302   1.418   -3.146
C8    -0.541  0.263   0.028
C9    -1.691  -0.064  -0.689
C10   -2.851  -0.442  -0.027
C11   -2.839  -0.486  1.356
N12   -4.064  -0.881  2.065
O13   -5.040  -1.167  1.390
O14   -4.029  -0.899  3.286
C15   -1.711  -0.166  2.097
C16   -0.559  0.209   1.423
H17   5.041   -0.211  -1.386
H18   4.210   -0.578  0.224
H19   2.892   -0.230  -2.520
H20   1.076   -1.438  -1.251
H21   1.827   -0.971  0.282
H22   0.985   2.504   0.069
H23   2.399   1.769   -0.321
H24   -1.690  -0.016  -1.769
H25   -3.752  -0.694  -0.564
H26   -1.748  -0.212  3.173
H27   0.332   0.474   1.972

Bonds of each atom but hydrogen, with their lengths:
C1: C2 1.333, H17 1.079, H18 1.082
C2: C1 1.333, C3 1.497, H19 1.083
C3: C2 1.497, C4 1.548, H20 1.091, H21 1.090
C4: C3 1.548, N5 1.455, C6 1.485, C8 1.522
N5: C4 1.455, H22 1.012, H23 1.012
C6: C4 1.485, N7 1.157
N7: C6 1.157
C8: C4 1.522, C9 1.394, C16 1.396
C9: C8 1.394, C10 1.388, H24 1.081
C10: C9 1.388, C11 1.384, H25 1.079
C11: C10 1.384, N12 1.469, C15 1.387
N12: C11 1.469, O13 1.221, O14 1.222
O13: N12 1.221
O14: N12 1.222
C15: C11 1.387, C16 1.386, H26 1.078
C16: C8 1.396, C15 1.386, H27 1.080

Double bonds: C1=C2, N12=O13
Triple bond: C6#N7
Aromatic bonds: C8:C9, C8:C16, C9:C10, C10:C11, C11:C15, C15:C16

SMILES: C=CC[C@@](N)(C#N)c1ccc([N+](=O)[O-])cc1


atom  x (Å)   y (Å)   z (Å)
C1    1.457   0.777   -0.578
N2    0.003   0.664   -0.477
C3    -0.602  1.988   -0.483
C4    -0.379  -0.080  0.725
P5    -0.152  -1.848  0.398
O6    1.194   -2.373  0.613
O7    -1.255  -2.576  1.279
O8    -0.752  -1.946  -1.058
H9    1.713   1.263   -1.516
H10   1.869   1.371   0.250
H11   1.913   -0.211  -0.550
H12   -1.686  1.900   -0.453
H13   -0.321  2.505   -1.399
H14   -0.273  2.594   0.373
H15   0.185   0.222   1.617
H16   -1.440  0.078   0.918
H17   -0.843  -3.260  1.814
H18   -0.628  -1.072  -1.473

Bonds of each atom but hydrogen, with their lengths:
C1: N2 1.462, H9 1.087, H10 1.099, H11 1.089
N2: C1 1.462, C3 1.456, C4 1.464
C3: N2 1.456, H12 1.088, H13 1.089, H14 1.099
C4: N2 1.464, P5 1.812, H15 1.098, H16 1.090
P5: C4 1.812, O6 1.461, O7 1.588, O8 1.578
O6: P5 1.461
O7: P5 1.588, H17 0.961
O8: P5 1.578, H18 0.975

Double bond: P5=O6

SMILES: CN(C)CP(=O)(O)O


atom  x (Å)   y (Å)   z (Å)
C1    -0.738  3.370   3.517
O2    0.083   2.647   2.594
C3    -0.597  1.788   1.831
O4    -1.783  1.614   1.893
C5    0.307   1.050   0.869
N6    1.585   1.414   0.808
C7    2.329   0.729   -0.067
C8    1.819   -0.285  -0.854
C9    0.462   -0.581  -0.706
C10   -0.206  -1.621  -1.475
C11   0.318   -2.464  -2.427
C12   -0.651  -3.344  -2.964
C13   -1.887  -3.148  -2.408
S14   -1.885  -1.906  -1.238
N15   -0.295  0.096   0.165
H16   -0.059  4.015   4.062
H17   -1.245  2.683   4.189
H18   -1.481  3.955   2.981
H19   3.371   1.013   -0.133
H20   2.445   -0.818  -1.552
H21   1.354   -2.454  -2.729
H22   -0.446  -4.082  -3.724
H23   -2.799  -3.674  -2.631

Bonds of each atom but hydrogen, with their lengths:
C1: O2 1.431, H16 1.084, H17 1.087, H18 1.087
O2: C1 1.431, C3 1.335
C3: O2 1.335, O4 1.200, C5 1.512
O4: C3 1.200
C5: C3 1.512, N6 1.330, N15 1.330
N6: C5 1.330, C7 1.337
C7: N6 1.337, C8 1.381, H19 1.082
C8: C7 1.381, C9 1.397, H20 1.079
C9: C8 1.397, C10 1.456, N15 1.338
C10: C9 1.456, C11 1.375, S14 1.719
C11: C10 1.375, C12 1.415, H21 1.079
C12: C11 1.415, C13 1.369, H22 1.079
C13: C12 1.369, S14 1.706, H23 1.076
S14: C10 1.719, C13 1.706
N15: C5 1.330, C9 1.338

Double bond: C3=O4
Aromatic bonds: C5:N6, C5:N15, N6:C7, C7:C8, C8:C9, C9:N15, C10:C11, C10:S14, C11:C12, C12:C13, C13:S14

SMILES: COC(=O)c1nccc(-c2cccs2)n1


atom  x (Å)   y (Å)   z (Å)
C1    2.559   1.873   0.575
N2    1.482   1.428   0.680
C3    0.182   0.868   0.779
C4    -0.077  -0.244  -0.204
C5    0.831   -0.662  -1.082
C6    -1.454  -0.827  -0.092
H7    -0.545  1.668   0.631
H8    0.047   0.498   1.797
H9    0.597   -1.462  -1.769
H10   1.813   -0.218  -1.137
H11   -1.626  -1.232  0.906
H12   -1.597  -1.625  -0.816
H13   -2.215  -0.065  -0.267

Bonds of each atom but hydrogen, with their lengths:
C1: N2 1.170
N2: C1 1.170, C3 1.419
C3: N2 1.419, C4 1.507, H7 1.091, H8 1.092
C4: C3 1.507, C5 1.330, C6 1.500
C5: C4 1.330, H9 1.080, H10 1.079
C6: C4 1.500, H11 1.091, H12 1.087, H13 1.091

Double bond: C4=C5
Triple bond: C1#N2

SMILES: [C-]#[N+]CC(=C)C